Calculated positions (Å), a relaxed molecule. Atoms in the order of the SMILES, hydrogens last

CCCOC[C@@H]1CO1

Positions:
C1 -0.930 1.316 2.622
C2 0.170 1.615 1.614
C3 0.405 0.475 0.650
O4 -0.773 0.295 -0.123
C5 -0.721 -0.842 -0.949
C6 0.297 -0.733 -2.045
C7 0.853 -1.932 -2.665
O8 1.624 -1.175 -1.732
H9 -1.089 2.158 3.294
H10 -0.672 0.448 3.228
H11 -1.867 1.103 2.113
H12 1.110 1.819 2.130
H13 -0.079 2.509 1.039
H14 0.627 -0.451 1.194
H15 1.258 0.686 0.000
H16 -1.715 -0.939 -1.388
H17 -0.504 -1.742 -0.362
H18 0.267 0.184 -2.625
H19 0.536 -2.905 -2.309
H20 1.203 -1.892 -3.688